Reaction enthalpies from bond strengths (computed, gas phase, 298.15 K, bond dissociation enthalpies in kcal/mol, from a machine-learned potential, ±0.5 kcal/mol)

FCCC(Cl)C1CO1 + water, O -> OCCC(Cl)C1CO1 + hydrogen fluoride, F
Broken: C-F in FCCC(Cl)C1CO1 113.2, O-H in water, O 118.6
Formed: C-O in OCCC(Cl)C1CO1 94.8, F-H in hydrogen fluoride, F 136.3
ΔH = 231.8 - 231.1 = 0.7 kcal/mol

FCCC(Cl)CF + hydrogen chloride, Cl -> FCCl + CC(Cl)CF
Broken: C-C in FCCC(Cl)CF 93.1, Cl-H in hydrogen chloride, Cl 103.0
Formed: C-Cl in FCCl 84.9, C-H in CC(Cl)CF 103.0
ΔH = 196.1 - 187.9 = 8.2 kcal/mol

N#CCC(Cl)C#N + water, O -> N#CO + CC(Cl)C#N
Broken: C-C in N#CCC(Cl)C#N 116.6, O-H in water, O 118.6
Formed: C-O in N#CO 117.6, C-H in CC(Cl)C#N 102.8
ΔH = 235.2 - 220.4 = 14.8 kcal/mol